# Bonds broken and formed (calculated, isolated molecules, 298.15 K, bond dissociation enthalpies in kJ/mol, machine-learned potential, ±2 kJ/mol)

CC(=N)OCCC(C)=O + OO -> CC(=O)CO + CC(=N)OCO
Broken: C-C in CC(=N)OCCC(C)=O 349.9, O-O in OO 209.5
Formed: C-O in CC(=O)CO 378.1, C-O in CC(=N)OCO 426.0
ΔH = 559.4 - 804.1 = -244.7 kJ/mol

CC(=N)OCCN + F -> CC(=N)OCF + CN
Broken: C-C in CC(=N)OCCN 342.8, F-H in F 570.3
Formed: C-F in CC(=N)OCF 478.8, C-H in CN 387.8
ΔH = 913.1 - 866.6 = 46.5 kJ/mol